**Computed enthalpies of homolysis (isolated molecules, 298.15 K, some bonds left out, ±2 kJ/mol)**

**ONC1CCCSC1**

bond  radicals formed                        enthalpy of homolysis (kJ/mol)
C-H   ONC1[CH]CCSC1 + hydrogen atom, [H]     417
C-H   ONC1C[CH]CSC1 + hydrogen atom, [H]     411
C-H   ON[C]1CCCSC1 + hydrogen atom, [H]      399
C-H   ONC1[CH]SCCC1 + hydrogen atom, [H]     395
C-H   ONC1CC[CH]SC1 + hydrogen atom, [H]     391
N-H   O[N]C1CCCSC1 + hydrogen atom, [H]      341
O-H   [O]NC1CCCSC1 + hydrogen atom, [H]      317
C-N   [NH]O + [CH]1CCCSC1                    294
N-O   hydroxyl radical, [OH] + [NH]C1CCCSC1  267

**C#CCC(N)CBr**

bond  radicals formed                      enthalpy of homolysis (kJ/mol)
C-H   [C]#CCC(N)CBr + hydrogen atom, [H]   557
C-C   [C]#C + [CH2]C(N)CBr                 528
N-H   C#CCC([NH])CBr + hydrogen atom, [H]  425
C-H   C#CCC(N)[CH]Br + hydrogen atom, [H]  417
C-H   C#C[CH]C(N)CBr + hydrogen atom, [H]  378
C-H   C#CC[C](N)CBr + hydrogen atom, [H]   356
C-N   C#CC[CH]CBr + amino radical, [NH2]   356
C-C   C#CC[CH]N + [CH2]Br                  352
C-Br  C#CCC([CH2])N + bromine atom, [Br]   301
C-C   C#C[CH2] + N[CH]CBr                  280

**OC1CCCC(C2CC2)N1**

bond  radicals formed                              enthalpy of homolysis (kJ/mol)
C-H   OC1CCCC(C2[CH]C2)N1 + hydrogen atom, [H]     456
C-H   OC1CCCC([C]2CC2)N1 + hydrogen atom, [H]      451
O-H   [O]C1CCCC(C2CC2)N1 + hydrogen atom, [H]      442
C-H   OC1CC[CH]C(C2CC2)N1 + hydrogen atom, [H]     424
C-H   OC1[CH]CCC(C2CC2)N1 + hydrogen atom, [H]     422
C-H   OC1C[CH]CC(C2CC2)N1 + hydrogen atom, [H]     414
N-H   OC1CCCC(C2CC2)[N]1 + hydrogen atom, [H]      400
C-O   hydroxyl radical, [OH] + [CH]1CCCC(C2CC2)N1  391
C-H   O[C]1CCCC(C2CC2)N1 + hydrogen atom, [H]      391
C-C   OC1CCC[CH]N1 + [CH]1CC1                      390
C-H   OC1CCC[C](C2CC2)N1 + hydrogen atom, [H]      380

**CS(=O)(=O)C1CCN(C#N)C1**

bond  radicals formed                                  enthalpy of homolysis (kJ/mol)
C-N   CS(=O)(=O)C1CC[N]C1 + [C]#N                      447
C-H   [CH2]S(=O)(=O)C1CCN(C#N)C1 + hydrogen atom, [H]  437
C-H   CS(=O)(=O)[C]1CCN(C#N)C1 + hydrogen atom, [H]    409
C-H   CS(=O)(=O)C1[CH]CN(C#N)C1 + hydrogen atom, [H]   405
C-H   CS(=O)(=O)C1C[CH]N(C#N)C1 + hydrogen atom, [H]   390
C-H   CS(=O)(=O)C1[CH]N(C#N)CC1 + hydrogen atom, [H]   377
C-S   methyl radical, [CH3] + N#CN1CCC([S](=O)=O)C1    303
C-S   C[S](=O)=O + N#CN1C[CH]CC1                       287

**CCC1CCCC(CN)N1**

bond  radicals formed                            enthalpy of homolysis (kJ/mol)
C-H   [CH2]CC1CCCC(CN)N1 + hydrogen atom, [H]    424
C-H   CCC1CC[CH]C(CN)N1 + hydrogen atom, [H]     421
C-H   CCC1[CH]CCC(CN)N1 + hydrogen atom, [H]     421
N-H   CCC1CCCC(C[NH])N1 + hydrogen atom, [H]     419
C-H   CCC1C[CH]CC(CN)N1 + hydrogen atom, [H]     417
C-H   C[CH]C1CCCC(CN)N1 + hydrogen atom, [H]     416
N-H   CCC1CCCC(CN)[N]1 + hydrogen atom, [H]      399
C-H   CCC1CCCC([CH]N)N1 + hydrogen atom, [H]     395
C-H   CC[C]1CCCC(CN)N1 + hydrogen atom, [H]      381
C-H   CCC1CCC[C](CN)N1 + hydrogen atom, [H]      376
C-C   methyl radical, [CH3] + [CH2]C1CCCC(CN)N1  375
C-N   [CH2]C1CCCC(CC)N1 + amino radical, [NH2]   366
C-C   ethyl radical, [CH2]C + NCC1CCC[CH]N1      343
C-C   CCC1CCC[CH]N1 + [CH2]N                     323

**O=C(O)CCN=C=S**

bond  radicals formed                        enthalpy of homolysis (kJ/mol)
O-H   [O]C(=O)CCN=C=S + hydrogen atom, [H]   465
C-O   O=[C]CCN=C=S + hydroxyl radical, [OH]  461
C-H   O=C(O)[CH]CN=C=S + hydrogen atom, [H]  402
C-C   O=[C]O + [CH2]CN=C=S                   390
C-H   O=C(O)C[CH]N=C=S + hydrogen atom, [H]  377
C-C   [CH2]C(=O)O + [CH2]N=C=S               319
C-N   [CH2]CC(=O)O + [N]=C=S                 306

**COP(=O)(O)OCS(C)=O**

bond  radicals formed                              enthalpy of homolysis (kJ/mol)
O-P   CO[P](=O)OCS(C)=O + hydroxyl radical, [OH]   545
O-H   COP([O])(=O)OCS(C)=O + hydrogen atom, [H]    506
O-P   methoxy radical, C[O] + CS(=O)CO[P](=O)O     479
C-H   [CH2]S(=O)COP(=O)(O)OC + hydrogen atom, [H]  431
C-H   [CH2]OP(=O)(O)OCS(C)=O + hydrogen atom, [H]  418
C-H   COP(=O)(O)O[CH]S(C)=O + hydrogen atom, [H]   415
C-O   COP([O])(=O)O + [CH2]S(C)=O                  403
C-O   methyl radical, [CH3] + CS(=O)COP([O])(=O)O  389
C-S   COP(=O)(O)OC[S]=O + methyl radical, [CH3]    250
C-S   [CH2]OP(=O)(O)OC + C[S]=O                    246

**CC(=O)Oc1ccc(C2CC2)nc1**

bond  radicals formed                                  enthalpy of homolysis (kJ/mol)
C-H   CC(=O)Oc1[c]cc(C2CC2)nc1 + hydrogen atom, [H]    474
C-H   CC(=O)Oc1c[c]c(C2CC2)nc1 + hydrogen atom, [H]    472
C-C   CC(=O)Oc1cc[c]nc1 + [CH]1CC1                     466
C-H   CC(=O)Oc1ccc(C2[CH]C2)nc1 + hydrogen atom, [H]   456
C-H   CC(=O)Oc1[c]nc(C2CC2)cc1 + hydrogen atom, [H]    451
C-H   CC(=O)Oc1ccc([C]2CC2)nc1 + hydrogen atom, [H]    423
C-O   CC([O])=O + [c]1ccc(C2CC2)nc1                    418
C-H   [CH2]C(=O)Oc1ccc(C2CC2)nc1 + hydrogen atom, [H]  412
C-C   methyl radical, [CH3] + O=[C]Oc1ccc(C2CC2)nc1    399
C-O   acetyl radical, C[C]=O + [O]c1ccc(C2CC2)nc1      311